Interaction energies, computed (gas phase, molecules kept rigid in the shapes that they have in contact, zero with the same shapes far apart, from a machine-learned potential, ±0.004 eV)

**O[C@@H]1CSCS1 and COC=O, S···C**

distance (Å)	energy (eV)
3.12	-0.077
3.32	-0.184
3.52	-0.207
3.72	-0.194
3.92	-0.168
4.22	-0.126
4.52	-0.091
5.02	-0.053
5.52	-0.031
6.52	-0.012
7.52	-0.006
9.52	-0.002

**N#C[C@@H]1C=CC1 and Br, N···Br**

distance (Å)	energy (eV)
3.07	-0.112
3.27	-0.205
3.47	-0.225
3.67	-0.213
3.87	-0.189
4.17	-0.148
4.47	-0.114
4.97	-0.074
5.47	-0.050
6.47	-0.025
7.47	-0.014
9.47	-0.007

**CC(=O)[O-] and c1ccoc1, O···H**

distance (Å)	energy (eV)
1.68	-0.303
1.88	-0.477
2.08	-0.516
2.28	-0.494
2.48	-0.449
2.78	-0.372
3.08	-0.303
3.58	-0.215
4.08	-0.155
5.08	-0.085
6.08	-0.051
8.08	-0.024

**C[SiH2]C=O and Nc1ccccc1, Si···C**

distance (Å)	energy (eV)
3.26	-0.166
3.46	-0.281
3.66	-0.308
3.86	-0.292
4.06	-0.259
4.36	-0.204
4.66	-0.156
5.16	-0.098
5.66	-0.062
6.66	-0.028
7.66	-0.014
9.66	-0.005

**C=C(O)CC=O and CC, C···C**

distance (Å)	energy (eV)
3.12	-0.046
3.32	-0.093
3.52	-0.104
3.72	-0.098
3.92	-0.086
4.22	-0.066
4.52	-0.049
5.02	-0.029
5.52	-0.017
6.52	-0.007
7.52	-0.003
9.52	-0.001

**O=c1cc[nH]c(=O)[nH]1 and CSSC, H···S**

distance (Å)	energy (eV)
1.99	-0.188
2.19	-0.344
2.39	-0.382
2.59	-0.363
2.79	-0.322
3.09	-0.252
3.39	-0.191
3.89	-0.117
4.39	-0.073
5.39	-0.032
6.39	-0.015
8.39	-0.005